# Heart of single atoms of Br and K, K10Br10, computed

Start (Å):
Br -0.07 3.07 0.03
K 1.30 5.72 0.03
Br 3.75 7.15 -0.14
Br 6.73 6.79 -0.03
K 8.96 5.05 0.04
K 9.71 2.17 0.06
Br 8.85 -0.50 -0.02
Br 7.08 -2.73 -0.07
K 4.79 -4.80 0.04
K 2.58 -6.87 0.00
K 0.68 -9.01 -0.03
Br -2.50 -6.85 0.01
Br -4.84 -4.82 0.04
Br -6.96 -2.76 0.03
K -8.70 -0.50 -0.06
K -9.78 2.20 0.02
K -9.01 5.02 -0.00
K -6.67 6.87 0.03
Br -3.80 7.09 -0.08
Br -1.38 5.61 -0.02

Relaxed: K8Br10 and K2
Energy released: 2127 kJ/mol, ±2%

Heated to 2200 K, 1.5 ps at each temperature: K10Br10

# Snake of single atoms of C, Cl and Mg, C4Cl4Mg4

Start (Å):
C 0.02 0.04 0.07
Cl 1.11 1.85 0.05
Mg 2.90 2.84 -0.03
C 4.51 1.54 -0.06
Cl 5.75 -0.24 -0.09
Mg 6.88 -2.14 0.05
C 8.77 -2.95 -0.01
Cl 10.32 -1.22 0.10
Mg 11.32 0.67 -0.02
C 12.80 2.40 0.08
Cl 14.64 2.69 0.00
Mg 16.00 1.00 -0.01

Relaxed: C4Cl4Mg4
Energy released: 256 kcal/mol, ±2%

# Spring of single atoms of N, N24

Start (Å):
N 1.79 1.38 0.28
N 0.61 1.94 0.60
N -0.82 1.99 0.77
N -1.72 1.11 1.13
N -2.00 -0.19 1.49
N -1.59 -1.47 1.73
N -0.40 -2.15 2.02
N 0.92 -1.87 2.30
N 1.80 -1.02 2.48
N 2.11 0.42 2.88
N 1.41 1.55 3.15
N 0.25 2.03 3.40
N -1.20 1.73 3.61
N -2.05 0.71 3.92
N -2.03 -0.58 4.16
N -1.30 -1.66 4.51
N -0.05 -2.19 4.72
N 1.27 -1.68 5.12
N 2.03 -0.42 5.30
N 1.89 0.63 5.67
N 1.13 1.82 5.89
N -0.13 2.08 6.25
N -1.40 1.47 6.60
N -2.03 0.53 6.88

Relaxed: 2 N6 and 6 N2
Energy released: 39.0 eV, ±2%

Heated to 2200 K, 1.5 ps at each temperature: 12 N2 (nitrogen)